## Cross cut from magnesium oxide, Mg18O18, computed

Root-mean-square spreads of the atoms along three axes (Å): as cut 2.8 × 2.7 × 2.6, relaxed 2.7 × 2.3 × 1.7

Energy released: 29.6 eV, ±2%

As cut (Å):
Mg (-8.33, 0.03, 0.02); O (-6.26, 0.00, 0.02); Mg (-6.24, -0.02, 2.07); Mg (-4.16, 0.00, 0.01); O (-4.20, 0.01, 2.08); Mg (-2.06, -6.24, 0.00); O (-2.09, -4.12, -0.00); Mg (-2.07, -2.09, 0.04); Mg (-2.10, -0.06, -6.24); O (-2.09, 0.02, -4.17); Mg (-2.11, -0.01, -2.12); O (-2.09, -0.01, 0.00); Mg (-2.12, -0.05, 2.07); O (-2.05, 0.02, 4.13); Mg (-2.04, 0.01, 6.22); Mg (-2.07, 2.08, 0.02); O (-2.07, 4.15, -0.01); Mg (-2.08, 6.25, 0.01); O (-0.03, -6.26, 0.03); Mg (0.03, -4.18, -0.01); O (-0.01, -2.09, -0.01); O (-0.00, 0.02, -6.26); Mg (-0.01, 0.01, -4.16); O (-0.01, -0.05, -2.04); Mg (-0.01, 0.02, -0.00); O (-0.00, -0.01, 2.06); Mg (-0.03, 0.02, 4.18); O (0.00, 0.03, 6.22); O (0.00, 2.08, 0.01); Mg (-0.03, 4.17, -0.02); O (-0.01, 6.24, 0.00); O (2.09, 0.02, 0.01); Mg (2.06, 0.04, 2.07); Mg (4.14, -0.03, -0.00); O (4.17, 0.03, 2.09); O (6.21, -0.02, 0.02)

Relaxed (Å):
Mg -6.69 2.31 0.99
O -5.22 1.22 1.02
Mg -4.00 0.57 2.34
Mg -4.01 0.54 -0.36
O -2.79 -0.24 1.05
Mg -0.99 -4.17 1.76
O -2.44 -3.04 1.72
Mg -2.54 -2.05 0.06
Mg -1.86 0.38 -6.47
O -2.44 0.38 -4.73
Mg -2.63 0.27 -2.88
O -3.23 -0.95 -1.44
Mg -2.17 -1.33 2.64
O -3.20 -0.16 3.86
Mg -1.59 0.42 4.63
Mg -1.56 0.09 -0.65
O -2.67 1.64 -1.32
Mg -1.28 2.75 -0.59
O 0.68 -4.27 1.11
Mg 1.03 -2.69 0.27
O -0.54 -1.55 -0.08
O -0.08 0.09 -6.29
Mg -0.43 0.06 -4.46
O -0.50 -0.01 -2.57
Mg 0.79 -0.27 -1.20
O -0.42 -0.58 3.13
Mg 0.90 0.74 3.90
O -0.16 1.40 5.23
O -0.03 1.15 -0.03
Mg 0.74 2.55 1.18
O -0.37 3.87 0.55
O 1.99 -0.99 0.20
Mg 0.31 -0.24 1.37
Mg 3.11 0.23 1.19
O 1.69 1.14 2.18
O 4.91 0.70 1.03